Enthalpies of homolysis of C#Cc1nc(SC)cc(N(C)C)n1, computed (gas phase, 298.15 K, machine-learned potential, ±2 kJ/mol)

bond: radicals formed, enthalpy of homolysis (kJ/mol)
C-C: [C]#C + CSc1cc(N(C)C)n[c]n1, 553.1
C-S: C#Cc1n[c]cc(N(C)C)n1 + C[S], 358.0
C-S: C#Cc1nc([S])cc(N(C)C)n1 + [CH3] (methyl radical), 320.3
C-N: C#Cc1n[c]cc(SC)n1 + C[N]C, 418.4
C-N: C#Cc1nc([N]C)cc(SC)n1 + [CH3] (methyl radical), 331.0
C-H: [C]#Cc1nc(SC)cc(N(C)C)n1 + [H] (hydrogen atom), 559.1
C-H: C#Cc1nc(S[CH2])cc(N(C)C)n1 + [H] (hydrogen atom), 397.5
C-H: C#Cc1nc(SC)[c]c(N(C)C)n1 + [H] (hydrogen atom), 474.2
C-H: C#Cc1nc(SC)cc(N([CH2])C)n1 + [H] (hydrogen atom), 382.2